Bond lengths and angles of C1CC[C@@H]2CC[C@@H]3SCC[C@H]3C[C@H]2CC1 (calculated, isolated molecules, atoms numbered as in the SMILES, hydrogens last)

bond: length (Å)
C1-C2: 1.528
C2-C3: 1.527
C3-C4: 1.536
C4-C5: 1.534
C5-C6: 1.532
C6-C7: 1.517
C7-S8: 1.824
S8-C9: 1.830
C9-C10: 1.528
C10-C11: 1.524
C11-C12: 1.526
C12-C13: 1.533
C13-C14: 1.533
C14-C15: 1.531
C15-C1: 1.530
C13-C4: 1.550
C11-C7: 1.521

angle: value (degrees)
C2-C1-C15: 113.1
C1-C2-C3: 116.7
C2-C3-C4: 115.6
C3-C4-C5: 110.1
C3-C4-C13: 109.7
C5-C4-C13: 116.7
C4-C5-C6: 117.1
C5-C6-C7: 111.0
C6-C7-S8: 112.6
C6-C7-C11: 115.2
S8-C7-C11: 104.8
C7-S8-C9: 93.7
S8-C9-C10: 106.2
C9-C10-C11: 106.6